# Calculated deprotonation enthalpies (isolated molecules, 298.15 K, ±2 kJ/mol)

## O=C(O)c1ccc(Br)nc1

ion formed             atom  deprotonation enthalpy (kJ/mol)
O=C([O-])c1ccc(Br)nc1  O     1383

## O=C(O)c1ccc(C(=O)O)nc1

ion formed                 atom  deprotonation enthalpy (kJ/mol)
O=C([O-])c1ccc(C(=O)O)nc1  O     1361
O=C(O)c1ccc(C(=O)[O-])nc1  O     1417

## O=C(O)c1ccc(C(F)(F)F)cn1

ion formed                   atom  deprotonation enthalpy (kJ/mol)
O=C([O-])c1ccc(C(F)(F)F)cn1  O     1409